**Calculated heats of reaction (gas phase, 298.15 K, from a machine-learned potential, ±3 kJ/mol)**

reaction	type	heat of reaction (kJ/mol)	ΔG (kJ/mol)
CC(Br)CCC1CCC1 + chlorine, ClCl = CC(Br)CCC1(Cl)CCC1 + hydrogen chloride, Cl	chlorination of a saturated carbon	-143.4	-138.4
CC(Br)CCC1CCC1 + methane, C = CC(C)Br + ethylcyclobutane, CCC1CCC1	exchange of groups with methane	13.0	3.8
CC(Br)CCC1CCC1 = CC=CCC1CCC1 + hydrogen bromide, Br	loss of hydrogen bromide	73.7	26.6
CC(Br)CCC1CCC1 + hydrogen chloride, Cl = CC(Cl)CCC1CCC1 + hydrogen bromide, Br	exchange of bromine for chlorine	7.8	7.2
COC=Cc1ccccc1 + hydrogen bromide, Br = COC(Br)Cc1ccccc1	addition of hydrogen bromide to the C=C bond	-67.5	-23.5
COC=Cc1ccccc1 + nitric acid, O[N+](=O)[O-] = COC=Cc1cccc([N+](=O)[O-])c1 + water, O	nitration of the aromatic ring with nitric acid	-129.8	-123.8
COC=Cc1ccccc1 + chlorine, ClCl = COC=Cc1cccc(Cl)c1 + hydrogen chloride, Cl	chlorination of the aromatic ring	-124.3	-122.2
COC=Cc1ccccc1 + nitric acid, O[N+](=O)[O-] = COC=Cc1ccccc1[N+](=O)[O-] + water, O	nitration of the aromatic ring with nitric acid	-117.9	-111.4
CCC(O)C(=O)CO = CCC(O)C(=O)C=O + hydrogen, [H][H]	loss of hydrogen from the alcohol	102.6	64.7
CCC(O)C(=O)CO + hydrogen cyanide, C#N = CCC(O)C(O)(C#N)CO	addition of hydrogen cyanide to the carbonyl group	-42.1	4.6
CCC(O)C(=O)CO + chlorine, ClCl = CCC(O)(Cl)C(=O)CO + hydrogen chloride, Cl	chlorination of a saturated carbon	-138.1	-134.3
CCC(O)C(=O)CO + hydroxylamine, NO = CCC(O)C(CO)=NO + water, O	oxime formation	-32.2	-25.5
C=Cc1cc(OC(F)(F)F)n[nH]1 + 1,3-butadiene, C=CC=C = FC(F)(F)Oc1cc(C2CC=CCC2)[nH]n1	Diels-Alder reaction with 1,3-butadiene	-162.0	-96.3
C=Cc1cc(OC(F)(F)F)n[nH]1 + hydrogen, [H][H] = CCc1cc(OC(F)(F)F)n[nH]1	hydrogenation of the C=C bond	-119.2	-83.4
C=Cc1cc(OC(F)(F)F)n[nH]1 + hydrogen bromide, Br = FC(F)(F)Oc1cc(CCBr)[nH]n1	addition of hydrogen bromide to the C=C bond	-62.9	-15.9
C=Cc1cc(OC(F)(F)F)n[nH]1 + nitric acid, O[N+](=O)[O-] = C=Cc1[nH]nc(OC(F)(F)F)c1[N+](=O)[O-] + water, O	nitration of the aromatic ring with nitric acid	-97.8	-90.4
CS(=O)(=O)CC=Cc1cccc(CO)c1 = CS(=O)(=O)CC=Cc1cccc(C=O)c1 + hydrogen, [H][H]	loss of hydrogen from the alcohol	58.8	24.0
CS(=O)(=O)CC=Cc1cccc(CO)c1 + hydrogen, [H][H] = CS(=O)(=O)CCCc1cccc(CO)c1	hydrogenation of the C=C bond	-110.5	-70.5
CS(=O)(=O)CC=Cc1cccc(CO)c1 + hydrogen bromide, Br = CS(=O)(=O)CC(Br)Cc1cccc(CO)c1	addition of hydrogen bromide to the C=C bond	-53.1	-5.5
CS(=O)(=O)CC=Cc1cccc(CO)c1 + hydrogen bromide, Br = CS(=O)(=O)CCC(Br)c1cccc(CO)c1	addition of hydrogen bromide to the C=C bond	-52.5	-5.8
CN(C)C1CC(S)CO1 + chlorine, ClCl = CN(C)C1(Cl)CC(S)CO1 + hydrogen chloride, Cl	chlorination of a saturated carbon	-156.8	-155.9
CN(C)C1CC(S)CO1 + chlorine, ClCl = CN(CCl)C1CC(S)CO1 + hydrogen chloride, Cl	chlorination of a saturated carbon	-132.6	-130.5
C#CCCC(O)(O)Br + hydrogen chloride, Cl = C#CCCC(O)(O)Cl + hydrogen bromide, Br	exchange of bromine for chlorine	-4.0	-3.7
C#CCCC(O)(O)Br = C#CCC=C(O)O + hydrogen bromide, Br	loss of hydrogen bromide	69.7	22.4
C#CCCC(O)(O)Br + methane, C = acetylene, C#C + CCCC(O)(O)Br	exchange of groups with methane	30.5	25.0
C#CCCC(O)(O)Br + chlorine, ClCl = C#CCC(Cl)C(O)(O)Br + hydrogen chloride, Cl	chlorination of a saturated carbon	-115.5	-114.3